# Conformers of O=C(O)C/C=C(\O)CBr, computed (gas phase, atoms numbered as in the SMILES, hydrogens last, from a machine-learned potential, ±0.4 kJ/mol)

conformer	shape	relative energy (kJ/mol)
1	O1-C2-O3-H10 -1°; O1-C2-C4-C5 69°; C2-C4-C5-C6 -66°; C5-C6-O7-H14 26°; C5-C6-C8-Br9 -110°; hydrogen bond O7-H···O1 1.84 Å	0.0
2	O1-C2-O3-H10 -1°; O1-C2-C4-C5 68°; C2-C4-C5-C6 -66°; C5-C6-O7-H14 22°; C5-C6-C8-Br9 108°; hydrogen bond O7-H···O1 1.84 Å	1.8
3	O1-C2-O3-H10 3°; O1-C2-C4-C5 -104°; C2-C4-C5-C6 -79°; C5-C6-O7-H14 29°; C5-C6-C8-Br9 -109°	7.9
4	O1-C2-O3-H10 0°; O1-C2-C4-C5 -6°; C2-C4-C5-C6 -122°; C5-C6-O7-H14 -156°; C5-C6-C8-Br9 128°	8.1